A distorted molecule, calculated positions (Å) and forces (eV/Å, ±0.009). Atoms in the order of the SMILES, hydrogens last

C[C@H](CCCl)OC(=O)CCO

Energy above the relaxed shape: 1.208 eV

atom,x (Å),y (Å),z (Å),Fx (eV/Å),Fy (eV/Å),Fz (eV/Å)
C1,0.441,-1.316,-1.557,-3.700,-2.831,1.850
C2,0.500,-0.930,-0.117,0.748,-2.279,1.660
C3,0.321,-2.109,0.891,0.205,-1.384,-1.259
C4,1.256,-3.327,0.651,0.658,2.021,0.735
Cl5,2.969,-2.692,0.776,-0.113,-0.443,0.177
O6,-0.537,-0.038,0.284,0.280,-0.942,0.190
C7,-0.297,1.213,-0.010,-3.527,0.876,0.373
O8,0.648,1.586,-0.599,2.587,1.310,-1.277
C9,-1.478,2.083,0.416,0.478,1.065,2.333
C10,-1.456,3.526,-0.130,4.074,-1.492,2.164
O11,-0.207,4.219,0.386,-4.073,0.548,0.030
H12,1.218,-1.971,-1.760,1.702,-0.858,-0.672
H13,-0.520,-1.904,-1.780,1.145,0.856,0.312
H14,0.426,-0.473,-2.100,0.324,2.756,-2.302
H15,1.524,-0.575,0.021,-0.442,0.786,0.440
H16,-0.657,-2.578,0.758,-0.379,0.469,0.064
H17,0.416,-1.784,1.914,0.046,0.296,0.219
H18,1.221,-3.633,-0.374,-0.355,-0.710,-0.239
H19,1.136,-4.109,1.416,0.027,0.289,-0.639
H20,-1.376,2.132,1.574,-0.365,-0.021,-1.783
H21,-2.449,1.647,0.205,0.109,-0.468,-0.096
H22,-2.288,4.052,0.162,-1.660,1.331,0.895
H23,-1.413,3.458,-1.160,0.167,0.216,-2.250
H24,0.452,3.675,0.048,2.065,-1.394,-0.926